## Conformers (computed, isolated molecules, atoms numbered as in the SMILES, hydrogens last, ±0.4 kJ/mol)

### NC(=O)CNC(=O)[C@@H](N)c1ccc(F)cc1

conformer,shape,energy above the lowest (kJ/mol)
1,H17-N1-C2-O3 180°; N1-C2-C4-N5 63°; C2-C4-N5-C6 -83°; C4-N5-C6-O7 2°; N5-C6-C8-N9 -147°; hydrogen bond N1-H···O7 2.03 Å,0.00
2,H17-N1-C2-O3 179°; N1-C2-C4-N5 -64°; C2-C4-N5-C6 83°; C4-N5-C6-O7 -3°; N5-C6-C8-N9 10°; hydrogen bond N1-H···O7 2.01 Å; hydrogen bond N5-H···N9 2.12 Å,0.74
3,H17-N1-C2-O3 180°; N1-C2-C4-N5 178°; C2-C4-N5-C6 -178°; C4-N5-C6-O7 2°; N5-C6-C8-N9 -22°,2.97
4,H17-N1-C2-O3 4°; N1-C2-C4-N5 180°; C2-C4-N5-C6 -178°; C4-N5-C6-O7 0°; N5-C6-C8-N9 -151°,4.41
5,H17-N1-C2-O3 0°; N1-C2-C4-N5 179°; C2-C4-N5-C6 -179°; C4-N5-C6-O7 -2°; N5-C6-C8-N9 147°,7.09

### OB(O)OCC1CCC1

conformer,shape,energy above the lowest (kJ/mol)
1,H10-O1-B2-O3 0°; O1-B2-O3-H11 -180°; O1-B2-O4-C5 -2°; B2-O4-C5-C6 -100°; O4-C5-C6-C7 177°,0.00
2,H10-O1-B2-O3 180°; O1-B2-O3-H11 1°; O1-B2-O4-C5 178°; B2-O4-C5-C6 -88°; O4-C5-C6-C7 -68°,1.83
3,H10-O1-B2-O3 0°; O1-B2-O3-H11 180°; O1-B2-O4-C5 0°; B2-O4-C5-C6 -174°; O4-C5-C6-C7 169°,2.54

### COc1ccnc(S)n1

conformer,shape,energy above the lowest (kJ/mol)
1,C1-O2-C3-C4 -180°; N6-C7-S8-H15 0°,0.00
2,C1-O2-C3-C4 -180°; N6-C7-S8-H15 -180°,1.59
3,C1-O2-C3-C4 0°; N6-C7-S8-H15 -179°,16.98
4,C1-O2-C3-C4 0°; N6-C7-S8-H15 0°,17.14